**Calculated electron affinities of radicals (gas phase, 298.15 K, ±3 kJ/mol)**

radical,anion,electron affinity (kJ/mol)
[CH2]S(=O)(=O)N1CCC(c2ccccc2)CC1,[CH2-]S(=O)(=O)N1CCC(c2ccccc2)CC1,220